Relaxed molecules: computed positions (Å); atoms in the order of the SMILES, hydrogens last

atom x y z
C1 2.073 -2.216 2.194
C2 1.738 -1.012 1.361
O3 1.064 -0.098 1.793
C4 2.249 -0.998 -0.059
C5 2.283 0.394 -0.681
C6 1.075 1.269 -0.434
O7 1.164 2.461 -0.260
C8 -0.311 0.629 -0.528
O9 -0.456 -0.408 -1.140
C10 -1.427 1.364 0.154
C11 -2.769 0.708 -0.093
C12 -3.202 0.842 -1.526
O13 -2.700 1.564 -2.346
O14 -4.268 0.062 -1.797
H15 1.898 -3.131 1.628
H16 1.484 -2.216 3.106
H17 3.134 -2.188 2.445
H18 3.241 -1.453 -0.092
H19 1.585 -1.655 -0.626
H20 3.138 0.964 -0.323
H21 2.384 0.295 -1.763
H22 -1.411 2.396 -0.191
H23 -1.187 1.389 1.218
H24 -3.543 1.168 0.522
H25 -2.751 -0.351 0.159
H26 -4.489 0.220 -2.723

Bonds of each atom but hydrogen, with their lengths:
C1: C2 1.502, H15 1.090, H16 1.086, H17 1.091
C2: C1 1.502, O3 1.215, C4 1.509
O3: C2 1.215
C4: C2 1.509, C5 1.525, H18 1.092, H19 1.093
C5: C4 1.525, C6 1.512, H20 1.088, H21 1.091
C6: C5 1.512, O7 1.208, C8 1.530
O7: C6 1.208
C8: C6 1.530, O9 1.213, C10 1.500
O9: C8 1.213
C10: C8 1.500, C11 1.514, H22 1.088, H23 1.091
C11: C10 1.514, C12 1.503, H24 1.090, H25 1.089
C12: C11 1.503, O13 1.202, O14 1.348
O13: C12 1.202
O14: C12 1.348, H26 0.965

Double bonds: C2=O3, C6=O7, C8=O9, C12=O13

SMILES: CC(=O)CCC(=O)C(=O)CCC(=O)O

atom x y z
C1 -3.241 -1.715 -0.425
C2 -2.233 -1.778 0.442
C3 -0.796 -1.757 0.034
C4 -0.013 -2.923 0.612
C5 1.475 -2.888 0.297
O6 2.192 -1.982 1.116
O7 -0.175 -0.540 0.536
C8 -0.367 0.573 -0.214
O9 -0.928 0.573 -1.274
C10 0.201 1.784 0.482
C11 0.289 2.980 -0.419
C12 1.527 3.177 -1.241
C13 1.249 4.078 -0.068
H14 -3.054 -1.617 -1.486
H15 -4.269 -1.749 -0.096
H16 -2.422 -1.854 1.507
H17 -0.716 -1.742 -1.052
H18 -0.451 -3.834 0.197
H19 -0.147 -2.961 1.696
H20 1.622 -2.654 -0.764
H21 1.912 -3.866 0.482
H22 1.700 -1.157 1.110
H23 -0.437 1.978 1.347
H24 1.185 1.527 0.882
H25 -0.643 3.271 -0.879
H26 2.315 2.445 -1.134
H27 1.420 3.586 -2.233
H28 0.952 5.096 -0.269
H29 1.854 3.949 0.818

Bonds of each atom but hydrogen, with their lengths:
C1: C2 1.331, H14 1.082, H15 1.080
C2: C1 1.331, C3 1.494, H16 1.084
C3: C2 1.494, C4 1.519, O7 1.456, H17 1.089
C4: C3 1.519, C5 1.521, H18 1.093, H19 1.093
C5: C4 1.521, O6 1.416, H20 1.096, H21 1.087
O6: C5 1.416, H22 0.961
O7: C3 1.456, C8 1.356
C8: O7 1.356, O9 1.199, C10 1.508
O9: C8 1.199
C10: C8 1.508, C11 1.500, H23 1.092, H24 1.093
C11: C10 1.500, C12 1.499, C13 1.500, H25 1.079
C12: C11 1.499, C13 1.505, H26 1.081, H27 1.078
C13: C11 1.500, C12 1.505, H28 1.079, H29 1.081

Double bonds: C1=C2, C8=O9

C3 [C@H]: H17, C4, O7 anticlockwise seen from C2

SMILES: C=C[C@H](CCO)OC(=O)CC1CC1

atom x y z
C1 1.596 -4.010 -1.893
C2 1.290 -2.848 -1.971
C3 0.893 -1.440 -2.047
C4 -0.117 -1.075 -0.994
C5 0.068 -0.104 -0.099
C6 -0.913 0.254 0.938
C7 -0.438 0.766 2.281
C8 -1.146 1.695 1.343
C9 -0.407 2.827 0.684
H10 1.871 -5.033 -1.827
H11 0.482 -1.251 -3.041
H12 1.777 -0.808 -1.943
H13 -1.032 -1.657 -0.981
H14 0.999 0.452 -0.119
H15 -1.789 -0.380 0.960
H16 0.629 0.903 2.394
H17 -0.948 0.417 3.166
H18 -2.173 1.917 1.597
H19 0.644 2.585 0.534
H20 -0.450 3.721 1.306
H21 -0.837 3.068 -0.288

Bonds of each atom but hydrogen, with their lengths:
C1: C2 1.204, H10 1.061
C2: C1 1.204, C3 1.465
C3: C2 1.465, C4 1.504, H11 1.092, H12 1.092
C4: C3 1.504, C5 1.333, H13 1.084
C5: C4 1.333, C6 1.472, H14 1.085
C6: C5 1.472, C7 1.514, C8 1.515, H15 1.082
C7: C6 1.514, C8 1.498, H16 1.082, H17 1.079
C8: C6 1.515, C7 1.498, C9 1.504, H18 1.081
C9: C8 1.504, H19 1.089, H20 1.090, H21 1.090

Double bond: C4=C5
Triple bond: C1#C2

C4=C5 E: C3 and C6 on opposite sides

SMILES: C#CC/C=C/[C@H]1C[C@H]1C

atom x y z
C1 3.748 -3.218 0.419
C2 2.896 -3.118 -0.599
O3 1.668 -2.517 -0.598
C4 1.348 -1.737 0.503
F5 1.077 -2.568 1.580
C6 0.138 -0.941 0.178
C7 0.109 0.384 0.338
C8 -1.020 1.274 0.047
C9 -2.301 0.798 -0.251
C10 -3.337 1.670 -0.540
C11 -3.084 3.032 -0.527
F12 -4.086 3.878 -0.807
C13 -1.837 3.546 -0.229
C14 -0.810 2.655 0.061
H15 4.694 -3.703 0.243
H16 3.528 -2.866 1.414
H17 3.107 -3.522 -1.576
H18 2.198 -1.117 0.794
H19 -0.703 -1.506 -0.199
H20 1.007 0.876 0.701
H21 -2.498 -0.265 -0.250
H22 -4.331 1.314 -0.769
H23 -1.681 4.614 -0.226
H24 0.173 3.038 0.296

Bonds of each atom but hydrogen, with their lengths:
C1: C2 1.331, H15 1.078, H16 1.078
C2: C1 1.331, O3 1.367, H17 1.078
O3: C2 1.367, C4 1.387
C4: O3 1.387, F5 1.387, C6 1.484, H18 1.092
F5: C4 1.387
C6: C4 1.484, C7 1.335, H19 1.081
C7: C6 1.335, C8 1.467, H20 1.086
C8: C7 1.467, C9 1.399, C14 1.397
C9: C8 1.399, C10 1.385, H21 1.081
C10: C9 1.385, C11 1.385, H22 1.080
C11: C10 1.385, F12 1.341, C13 1.381
F12: C11 1.341
C13: C11 1.381, C14 1.390, H23 1.079
C14: C8 1.397, C13 1.390, H24 1.081

Double bonds: C1=C2, C6=C7
Aromatic bonds: C8:C9, C8:C14, C9:C10, C10:C11, C11:C13, C13:C14

C4 [C@H]: H18, F5, C6 anticlockwise seen from O3
C6=C7 E: C4 and C8 on opposite sides

SMILES: C=CO[C@H](F)/C=C/c1ccc(F)cc1